Conformers of CS(=O)(=O)COC(=O)c1nnon1, calculated (isolated molecules, atoms numbered as in the SMILES, hydrogens last, from a machine-learned potential, ±0.4 kJ/mol):

conformer	shape	relative energy (kJ/mol)
1	C1-S2-C5-O6 -63°; S2-C5-O6-C7 -98°; C5-O6-C7-O8 -11°; O6-C7-C9-N10 173°	0.00
2	C1-S2-C5-O6 -106°; S2-C5-O6-C7 76°; C5-O6-C7-O8 3°; O6-C7-C9-N10 177°	2.14

18
CS(=O)(=O)COC(=O)c1nnon1 conformer 1, 0.00 kJ/mol
C -2.4716 -0.8336 -0.3499
S -1.5002 0.0554 -1.5220
O -1.3274 1.3905 -1.0376
O -1.9942 -0.2026 -2.8393
C 0.0965 -0.7545 -1.4263
O 0.6264 -0.5707 -0.1248
C 1.5191 0.4328 0.0023
O 2.0257 1.0445 -0.8874
C 1.8140 0.6706 1.4358
N 2.7906 1.5471 1.8596
N 2.7799 1.5410 3.1079
O 1.7719 0.6420 3.5253
N 1.1923 0.1181 2.4354
H -2.5833 -1.8618 -0.6813
H -1.9913 -0.7712 0.6229
H -3.4373 -0.3338 -0.3294
H -0.0287 -1.8191 -1.5988
H 0.7177 -0.2945 -2.1925

18
CS(=O)(=O)COC(=O)c1nnon1 conformer 2, 2.14 kJ/mol
C 2.0266 1.7394 0.6023
S 1.9805 -0.0183 0.7276
O 1.1048 -0.3841 1.7979
O 3.3305 -0.4933 0.6701
C 1.2185 -0.6025 -0.8165
O -0.1104 -1.0541 -0.6327
C -1.0237 -0.0919 -0.4855
O -0.8113 1.0867 -0.5415
C -2.3701 -0.6668 -0.2569
N -3.4771 0.1179 -0.0120
N -4.4526 -0.6487 0.1284
O -3.9842 -1.9724 -0.0298
N -2.6664 -1.9328 -0.2700
H 2.6159 2.0147 -0.2679
H 1.0147 2.1242 0.5439
H 2.5251 2.0710 1.5105
H 1.2799 0.1839 -1.5662
H 1.7992 -1.4731 -1.1019